## Reaction thermochemistry (computed, gas phase, 298.15 K, from a machine-learned potential, ±0.6 kcal/mol)

reaction	type	reaction enthalpy (kcal/mol)
CC(CCC([SiH3])CO)=NO + O (water) -> CC(=O)CCC([SiH3])CO + NO (hydroxylamine)	reverse of the oxime formation	8.4
CC(=O)C(Cl)CC([SiH3])CO + Cl (hydrogen chloride) -> CC(=O)CCC([SiH3])CO + ClCl (chlorine)	reverse of the chlorination of a saturated carbon	27.2
CC(=O)CC(Cl)C([SiH3])CO + Cl (hydrogen chloride) -> CC(=O)CCC([SiH3])CO + ClCl (chlorine)	reverse of the chlorination of a saturated carbon	28.9
CC(=O)CCC(C)[SiH3] + CO (methanol) -> CC(=O)CCC([SiH3])CO + C (methane)	reverse of the exchange of groups with methane	-8.5